# Bond strengths (calculated, gas phase, 298.15 K, machine-learned potential, ±2 kJ/mol)

## O=C(O)c1ccc(-c2ccccc2)nn1

bond	radicals formed	bond dissociation enthalpy (kJ/mol)
C-O	O=[C]c1ccc(-c2ccccc2)nn1 + hydroxyl radical, [OH]	473.7
C-C	O=[C]O + [c]1ccc(-c2ccccc2)nn1	435.2
C-C	O=C(O)c1cc[c]nn1 + phenyl radical, [c]1ccccc1	490.3
O-H	[O]C(=O)c1ccc(-c2ccccc2)nn1 + hydrogen atom, [H]	475.6
C-H	O=C(O)c1[c]cc(-c2ccccc2)nn1 + hydrogen atom, [H]	479.0
C-H	O=C(O)c1c[c]c(-c2ccccc2)nn1 + hydrogen atom, [H]	464.7
C-H	O=C(O)c1ccc(-c2[c]cccc2)nn1 + hydrogen atom, [H]	466.7
C-H	O=C(O)c1ccc(-c2c[c]ccc2)nn1 + hydrogen atom, [H]	472.8
C-H	O=C(O)c1ccc(-c2cc[c]cc2)nn1 + hydrogen atom, [H]	473.2

## O=C(O)c1ccc(Br)nn1

bond	radicals formed	bond dissociation enthalpy (kJ/mol)
C-O	O=[C]c1ccc(Br)nn1 + hydroxyl radical, [OH]	473.1
C-C	O=[C]O + Brc1cc[c]nn1	431.1
C-Br	O=C(O)c1cc[c]nn1 + bromine atom, [Br]	325.9
O-H	[O]C(=O)c1ccc(Br)nn1 + hydrogen atom, [H]	476.3
C-H	O=C(O)c1[c]cc(Br)nn1 + hydrogen atom, [H]	481.0
C-H	O=C(O)c1c[c]c(Br)nn1 + hydrogen atom, [H]	475.8

## O=C(O)c1ccc(C(=O)O)nn1

bond	radicals formed	bond dissociation enthalpy (kJ/mol)
C-O	O=[C]c1ccc(C(=O)O)nn1 + hydroxyl radical, [OH]	471.5
C-C	O=[C]O + O=C(O)c1cc[c]nn1	427.4
O-H	[O]C(=O)c1ccc(C(=O)O)nn1 + hydrogen atom, [H]	475.3
C-H	O=C(O)c1[c]cc(C(=O)O)nn1 + hydrogen atom, [H]	484.1

## O=C(O)c1ccc(C(F)(F)F)nn1

bond	radicals formed	bond dissociation enthalpy (kJ/mol)
C-O	O=[C]c1ccc(C(F)(F)F)nn1 + hydroxyl radical, [OH]	473.6
C-C	O=[C]O + FC(F)(F)c1cc[c]nn1	429.9
C-C	O=C(O)c1cc[c]nn1 + F[C](F)F	433.4
C-F	O=C(O)c1ccc([C](F)F)nn1 + fluorine atom, [F]	489.5
O-H	[O]C(=O)c1ccc(C(F)(F)F)nn1 + hydrogen atom, [H]	477.0
C-H	O=C(O)c1[c]cc(C(F)(F)F)nn1 + hydrogen atom, [H]	483.2
C-H	O=C(O)c1c[c]c(C(F)(F)F)nn1 + hydrogen atom, [H]	477.4

## O=C(O)c1ccc(C2CC2)nn1

bond	radicals formed	bond dissociation enthalpy (kJ/mol)
C-O	O=[C]c1ccc(C2CC2)nn1 + hydroxyl radical, [OH]	473.3
C-C	O=[C]O + [c]1ccc(C2CC2)nn1	436.4
C-C	O=C(O)c1cc[c]nn1 + [CH]1CC1	478.3
O-H	[O]C(=O)c1ccc(C2CC2)nn1 + hydrogen atom, [H]	475.2
C-H	O=C(O)c1[c]cc(C2CC2)nn1 + hydrogen atom, [H]	478.8
C-H	O=C(O)c1c[c]c(C2CC2)nn1 + hydrogen atom, [H]	469.8
C-H	O=C(O)c1ccc([C]2CC2)nn1 + hydrogen atom, [H]	423.8
C-H	O=C(O)c1ccc(C2[CH]C2)nn1 + hydrogen atom, [H]	456.7

## O=C(O)c1ccc(CO)nn1

bond	radicals formed	bond dissociation enthalpy (kJ/mol)
C-O	O=[C]c1ccc(CO)nn1 + hydroxyl radical, [OH]	472.8
C-C	O=[C]O + OCc1cc[c]nn1	431.9
C-C	O=C(O)c1cc[c]nn1 + [CH2]O	417.1
C-O	[CH2]c1ccc(C(=O)O)nn1 + hydroxyl radical, [OH]	350.2
O-H	[O]C(=O)c1ccc(CO)nn1 + hydrogen atom, [H]	476.0
C-H	O=C(O)c1[c]cc(CO)nn1 + hydrogen atom, [H]	481.6
C-H	O=C(O)c1c[c]c(CO)nn1 + hydrogen atom, [H]	471.3
C-H	O=C(O)c1ccc([CH]O)nn1 + hydrogen atom, [H]	328.9
O-H	[O]Cc1ccc(C(=O)O)nn1 + hydrogen atom, [H]	444.1

## O=C(O)c1ccc(Cc2ccccc2)nn1

bond	radicals formed	bond dissociation enthalpy (kJ/mol)
C-O	O=[C]c1ccc(Cc2ccccc2)nn1 + hydroxyl radical, [OH]	474.2
C-C	O=[C]O + [c]1ccc(Cc2ccccc2)nn1	433.4
C-C	O=C(O)c1cc[c]nn1 + benzyl radical, [CH2]c1ccccc1	381.2
C-C	[CH2]c1ccc(C(=O)O)nn1 + phenyl radical, [c]1ccccc1	388.2
O-H	[O]C(=O)c1ccc(Cc2ccccc2)nn1 + hydrogen atom, [H]	476.0
C-H	O=C(O)c1[c]cc(Cc2ccccc2)nn1 + hydrogen atom, [H]	479.2
C-H	O=C(O)c1c[c]c(Cc2ccccc2)nn1 + hydrogen atom, [H]	470.7
C-H	O=C(O)c1ccc([CH]c2ccccc2)nn1 + hydrogen atom, [H]	344.9
C-H	O=C(O)c1ccc(Cc2[c]cccc2)nn1 + hydrogen atom, [H]	471.0
C-H	O=C(O)c1ccc(Cc2c[c]ccc2)nn1 + hydrogen atom, [H]	471.9
C-H	O=C(O)c1ccc(Cc2cc[c]cc2)nn1 + hydrogen atom, [H]	473.4

## O=C(O)c1ccc(Cl)nn1

bond	radicals formed	bond dissociation enthalpy (kJ/mol)
C-O	O=[C]c1ccc(Cl)nn1 + hydroxyl radical, [OH]	473.0
C-C	O=[C]O + Clc1cc[c]nn1	431.9
C-Cl	O=C(O)c1cc[c]nn1 + chlorine atom, [Cl]	389.9
O-H	[O]C(=O)c1ccc(Cl)nn1 + hydrogen atom, [H]	476.2
C-H	O=C(O)c1[c]cc(Cl)nn1 + hydrogen atom, [H]	481.5
C-H	O=C(O)c1c[c]c(Cl)nn1 + hydrogen atom, [H]	476.8